Calculated electron affinities of radicals (gas phase, 298.15 K, machine-learned potential, ±0.5 kcal/mol)

| radical | anion | electron affinity (kcal/mol) |
| --- | --- | --- |
| CCC1CC[N]1 | CCC1CC[N-]1 | 16.3 |
| CC(C[NH])CCl | CC(C[NH-])CCl | 25.3 |
| C#CC1CCC(C)[N]C1 | C#CC1CCC(C)[N-]C1 | 26.3 |
| COC(=O)C[C](N)C=O | COC(=O)C[C-](N)C=O | 28.6 |
| CSC1=N[N]CC1 | CSC1=N[N-]CC1 | 28.7 |
| [NH]C1CCCCC1O | [NH-]C1CCCCC1O | 31.5 |
| CS[C](N)C(=O)OCS | CS[C-](N)C(=O)OCS | 37.8 |
| COC(=O)CC([NH])C=O | COC(=O)CC([NH-])C=O | 39.2 |
| CC(CO)C[CH]C#N | CC(CO)C[CH-]C#N | 40.1 |
| NC1CCCCC1[O] | NC1CCCCC1[O-] | 50.2 |
| COC(=O)[CH]C(N)C=O | COC(=O)[CH-]C(N)C=O | 51.7 |
| CCCC(O)[CH]C=O | CCCC(O)[CH-]C=O | 52.5 |
| CCCC([O])CC=O | CCCC([O-])CC=O | 56.6 |
| CC(C[O])CCC#N | CC(C[O-])CCC#N | 56.8 |
| CSC(N)C(=O)OC[S] | CSC(N)C(=O)OC[S-] | 62.1 |
| [C]#CC1CCC(C)NC1 | [C-]#CC1CCC(C)NC1 | 70.9 |
| O=C1C=CC(=O)C([S])=C1 | O=C1C=CC(=O)C([S-])=C1 | 75.6 |
| COP([O])(=O)OCCl | COP(=O)([O-])OCCl | 107.6 |